Calculated positions (Å), relaxed molecules. Atoms in the order of the SMILES, hydrogens last

atom x y z
O1 -1.265 0.882 1.088
C2 -1.967 0.658 -0.136
C3 -1.160 -0.334 -0.949
Si4 0.615 0.198 -1.255
C5 1.696 0.152 0.284
C6 1.395 -0.994 1.200
F7 1.437 -2.177 0.509
F8 2.336 -1.094 2.182
H9 -1.775 1.490 1.624
H10 -2.967 0.268 0.072
H11 -2.073 1.596 -0.686
H12 -1.166 -1.311 -0.460
H13 -1.638 -0.469 -1.922
H14 1.195 -0.684 -2.287
H15 0.614 1.584 -1.774
H16 2.744 0.084 -0.013
H17 1.558 1.075 0.844
H18 0.421 -0.924 1.680

SMILES: OCC[SiH2]CC(F)F

---

atom x y z
O1 -1.199 -3.479 -0.411
C2 -1.744 -2.414 -0.587
C3 -1.165 -1.185 -1.145
C4 0.110 -1.171 -1.538
C5 0.817 0.031 -2.064
C6 1.871 0.547 -1.066
C7 1.242 1.075 0.193
C8 1.134 0.282 1.334
C9 0.500 0.761 2.476
C10 -0.040 2.042 2.490
C11 0.063 2.842 1.356
C12 0.699 2.360 0.219
O13 -3.040 -2.214 -0.265
O14 -3.603 -3.412 0.289
H15 -1.803 -0.315 -1.200
H16 0.683 -2.086 -1.430
H17 1.315 -0.224 -3.001
H18 0.100 0.826 -2.272
H19 2.566 -0.260 -0.825
H20 2.446 1.336 -1.551
H21 1.549 -0.717 1.329
H22 0.426 0.132 3.352
H23 -0.532 2.416 3.376
H24 -0.348 3.843 1.360
H25 0.779 2.989 -0.659
H26 -2.824 -4.005 0.237

SMILES: O=C(/C=C/CCc1ccccc1)OO